# Computed enthalpies of homolysis of NC(=O)c1nc(F)co1 (isolated molecules, 298.15 K, ±0.02 eV)

bond: radicals formed | enthalpy of homolysis (eV)
C-N: [NH2] (amino radical) + O=[C]c1nc(F)co1 | 4.511
C-C: N[C]=O + Fc1co[c]n1 | 4.673
N-H: [NH]C(=O)c1nc(F)co1 + [H] (hydrogen atom) | 5.044
C-H: NC(=O)c1nc(F)[c]o1 + [H] (hydrogen atom) | 5.373
C-F: NC(=O)c1n[c]co1 + [F] (fluorine atom) | 5.602